**Computed effects of one substituent (isolated molecules, 298.15 K, ±2 kJ/mol)**

Bond dissociation enthalpy

substituent: molecule | product | bond dissociation enthalpy (kJ/mol)
H: COCB(O)O | C[O] + [CH2]B(O)O | 340
phenyl: OB(O)COCc1ccccc1 | [CH2]B(O)O + [O]Cc1ccccc1 | 341
isopropenyl: C=C(C)COCB(O)O | C=C(C)C[O] + [CH2]B(O)O | 342
phenoxy: OB(O)COCOc1ccccc1 | [CH2]B(O)O + [O]COc1ccccc1 | 340
4-(trifluoromethyl)phenyl: OB(O)COCc1ccc(C(F)(F)F)cc1 | [CH2]B(O)O + [O]Cc1ccc(C(F)(F)F)cc1 | 341
methoxy: COCOCB(O)O | COC[O] + [CH2]B(O)O | 337

substituent: molecule | product | bond dissociation enthalpy (kJ/mol)
acetyl: CC(=O)CC(=O)c1cccc(C(F)(F)F)c1 | CC(=O)CC(=O)c1c[c]cc(C(F)(F)F)c1 + [H] | 475
isopropyl: CC(C)CC(=O)c1cccc(C(F)(F)F)c1 | CC(C)CC(=O)c1c[c]cc(C(F)(F)F)c1 + [H] | 474
methoxycarbonyl: COC(=O)CC(=O)c1cccc(C(F)(F)F)c1 | COC(=O)CC(=O)c1c[c]cc(C(F)(F)F)c1 + [H] | 475
cyclopropyl: O=C(CC1CC1)c1cccc(C(F)(F)F)c1 | O=C(CC1CC1)c1c[c]cc(C(F)(F)F)c1 + [H] | 474
methylthio: CSCC(=O)c1cccc(C(F)(F)F)c1 | CSCC(=O)c1c[c]cc(C(F)(F)F)c1 + [H] | 474
amino: NCC(=O)c1cccc(C(F)(F)F)c1 | NCC(=O)c1c[c]cc(C(F)(F)F)c1 + [H] | 474
tert-butyl: CC(C)(C)CC(=O)c1cccc(C(F)(F)F)c1 | CC(C)(C)CC(=O)c1c[c]cc(C(F)(F)F)c1 + [H] | 474
H: CC(=O)c1cccc(C(F)(F)F)c1 | CC(=O)c1c[c]cc(C(F)(F)F)c1 + [H] | 474

Deprotonation enthalpy

substituent: molecule | product | deprotonation enthalpy (kJ/mol)
carbamoyl: CN(C)CC#CCC(N)=O | CN(C)CC#C[CH-]C(N)=O | 1482
acetyl: CC(=O)CC#CCN(C)C | CC(=O)[CH-]C#CCN(C)C | 1459
methoxycarbonyl: COC(=O)CC#CCN(C)C | COC(=O)[CH-]C#CCN(C)C | 1471
methylsulfonyl: CN(C)CC#CCS(C)(=O)=O | CN(C)CC#C[CH-]S(C)(=O)=O | 1460
formyl: CN(C)CC#CCC=O | CN(C)CC#C[CH-]C=O | 1445
carboxy: CN(C)CC#CCC(=O)O | CN(C)CC#C[CH-]C(=O)O | 1463
cyano: CN(C)CC#CCC#N | CN(C)CC#C[CH-]C#N | 1461
nitro: CN(C)CC#CC[N+](=O)[O-] | CN(C)CC#C[CH-][N+](=O)[O-] | 1421